Conformers (computed, gas phase, atoms numbered as in the SMILES, hydrogens last, machine-learned potential, ±0.1 kcal/mol)

FC(F)(F)O[C@]12CCS[C@]1(/C=C/c1nnno1)OCN2:

conformer: shape | energy above the lowest (kcal/mol)
1: F1-C2-O5-C6 -156°; C2-O5-C6-C7 -59°; S9-C10-C11-C12 -116°; C11-C12-C13-N14 0° | 0.00
2: F1-C2-O5-C6 -35°; C2-O5-C6-C7 -55°; S9-C10-C11-C12 -124°; C11-C12-C13-N14 180° | 0.78
3: F1-C2-O5-C6 51°; C2-O5-C6-C7 176°; S9-C10-C11-C12 -114°; C11-C12-C13-N14 1° | 3.38

FC(F)(F)O[C@]12COCC[C@H]1C[C@H]1CCCC[C@H]1C2:

1: F1-C2-O5-C6 -165°; C2-O5-C6-C7 -48°; O5 on C6 axial; C19 on C6 equatorial; C12 on C11 axial; O5 on C6 equatorial; C7 on C6 axial; C10 on C11 equatorial; C14 on C13 equatorial; C17 on C18 axial; C12 on C13 axial; C19 on C18 equatorial | 0.00
2: F1-C2-O5-C6 162°; C2-O5-C6-C7 161°; O5 on C6 axial; C19 on C6 equatorial; C12 on C11 axial; O5 on C6 equatorial; C7 on C6 axial; C10 on C11 equatorial; C14 on C13 equatorial; C17 on C18 axial; C12 on C13 axial; C19 on C18 equatorial | 1.03
3: F1-C2-O5-C6 -63°; C2-O5-C6-C7 92°; O5 on C6 axial; C19 on C6 equatorial; C12 on C11 axial; O5 on C6 equatorial; C7 on C6 axial; C10 on C11 equatorial; C14 on C13 equatorial; C17 on C18 axial; C12 on C13 axial; C19 on C18 equatorial | 4.52
4: F1-C2-O5-C6 -164°; C2-O5-C6-C7 -47° | 4.78

FC(F)(F)O[C@]12COCC[C@@H]1C[C@H]1CCCC[C@H]1C2:

1: F1-C2-O5-C6 -45°; C2-O5-C6-C7 -48°; O5 on C6 axial; C19 on C6 equatorial; C12 on C11 equatorial; O5 on C6 axial; C7 on C6 equatorial; C10 on C11 equatorial; C14 on C13 axial; C17 on C18 equatorial; C12 on C13 equatorial; C19 on C18 axial | 0.00
2: F1-C2-O5-C6 -35°; C2-O5-C6-C7 -48° | 4.82
3: F1-C2-O5-C6 166°; C2-O5-C6-C7 -80° | 5.30
4: F1-C2-O5-C6 78°; C2-O5-C6-C7 -43° | 6.01

FC(F)(F)O[C@]12CS[C@H]1C[C@H]1CC[C@H]1C2:

1: F1-C2-O5-C6 -81°; C2-O5-C6-C7 -74° | 0.00
2: F1-C2-O5-C6 -44°; C2-O5-C6-C7 80° | 0.87
3: F1-C2-O5-C6 86°; C2-O5-C6-C7 -42° | 1.16

FC(F)(F)O[C@]12CS[C@H]1C[C@H]1CC[C@@H]1C2:

1: F1-C2-O5-C6 83°; C2-O5-C6-C7 -50° | 0.00
2: F1-C2-O5-C6 40°; C2-O5-C6-C7 -84° | 0.02
3: F1-C2-O5-C6 34°; C2-O5-C6-C7 149° | 0.27
4: F1-C2-O5-C6 -36°; C2-O5-C6-C7 -46° | 0.43
5: F1-C2-O5-C6 69°; C2-O5-C6-C7 163° | 0.70

FC(F)(F)O[C@]12CS[C@@H]1C[C@H]1CC[C@@H]1C2:

1: F1-C2-O5-C6 -153°; C2-O5-C6-C7 -53° | 0.00
2: F1-C2-O5-C6 -176°; C2-O5-C6-C7 46° | 4.12
3: F1-C2-O5-C6 178°; C2-O5-C6-C7 163° | 7.50